Enthalpies of homolysis, computed (gas phase, 298.15 K, ±0.5 kcal/mol)

CC(=O)NCC(=O)NCS(C)(=O)=O:

bond: radicals formed, enthalpy of homolysis (kcal/mol)
C-S: [CH2]NC(=O)CNC(C)=O + C[S](=O)=O, 66.4
C-S: CC(=O)NCC(=O)NC[S](=O)=O + methyl radical ([CH3]), 70.9
C-H: CC(=O)N[CH]C(=O)NCS(C)(=O)=O + hydrogen atom ([H]), 86.2
C-C: [CH2]NC(C)=O + CS(=O)(=O)CN[C]=O, 86.3
C-C: methyl radical ([CH3]) + CS(=O)(=O)CNC(=O)CN[C]=O, 92.9
C-N: CC([NH])=O + [CH2]C(=O)NCS(C)(=O)=O, 94.9
C-H: CC(=O)NCC(=O)N[CH]S(C)(=O)=O + hydrogen atom ([H]), 95.8
C-N: acetyl radical (C[C]=O) + CS(=O)(=O)CNC(=O)C[NH], 97.4
C-H: [CH2]C(=O)NCC(=O)NCS(C)(=O)=O + hydrogen atom ([H]), 99.3
C-N: CC(=O)NCC([NH])=O + [CH2]S(C)(=O)=O, 102.4
C-N: CC(=O)NC[C]=O + CS(=O)(=O)C[NH], 102.4
C-H: [CH2]S(=O)(=O)CNC(=O)CNC(C)=O + hydrogen atom ([H]), 104.2
N-H: CC(=O)[N]CC(=O)NCS(C)(=O)=O + hydrogen atom ([H]), 110.7
N-H: CC(=O)NCC(=O)[N]CS(C)(=O)=O + hydrogen atom ([H]), 112.5

CC(=O)NCC(F)(F)F:

C-C: methyl radical ([CH3]) + O=[C]NCC(F)(F)F, 89.7
C-C: [CH2]NC(C)=O + F[C](F)F, 92.9
C-H: CC(=O)N[CH]C(F)(F)F + hydrogen atom ([H]), 94.7
C-N: CC([NH])=O + [CH2]C(F)(F)F, 96.7
C-N: acetyl radical (C[C]=O) + [NH]CC(F)(F)F, 97.0
C-H: [CH2]C(=O)NCC(F)(F)F + hydrogen atom ([H]), 98.7
N-H: CC(=O)[N]CC(F)(F)F + hydrogen atom ([H]), 108.8
C-F: CC(=O)NC[C](F)F + fluorine atom ([F]), 127.9